Calculated bond strengths (isolated molecules, 298.15 K, ±0.4 kcal/mol)

C=CCC(F)F:

bond: radicals formed, bond dissociation enthalpy (kcal/mol)
C-F: C=CC[CH]F + [F], 121.7
C-H: [CH]=CCC(F)F + [H], 111.4
C-H: C=[C]CC(F)F + [H], 109.1
C-C: [CH]=C + [CH2]C(F)F, 102.8
C-H: C=CC[C](F)F + [H], 101.8
C-H: C=C[CH]C(F)F + [H], 88.0
C-C: [CH2]C=C + F[CH]F, 81.2

C=CCC1CCC1:

C-H: [CH]=CCC1CCC1 + [H], 111.1
C-H: C=[C]CC1CCC1 + [H], 107.6
C-H: C=CCC1[CH]CC1 + [H], 100.3
C-H: C=CCC1C[CH]C1 + [H], 99.9
C-C: [CH]=C + [CH2]C1CCC1, 99.6
C-H: C=CC[C]1CCC1 + [H], 98.6
C-H: C=C[CH]C1CCC1 + [H], 85.3
C-C: [CH2]C=C + [CH]1CCC1, 75.9

C=CCC=CC(C)C:

C-H: [CH]=CCC=CC(C)C + [H], 111.5
C-H: C=CC[C]=CC(C)C + [H], 108.6
C-H: C=CCC=[C]C(C)C + [H], 108.6
C-H: C=[C]CC=CC(C)C + [H], 107.9
C-H: [CH2]C(C)C=CCC=C + [H], 101.9
C-C: [CH]=CCC=C + C[CH]C, 99.5
C-C: [CH2]C=C + [CH]=CC(C)C, 86.1
C-C: [CH]=C + [CH2]C=CC(C)C, 85.9
C-H: C=CCC=C[C](C)C + [H], 83.3
C-H: C=C[CH]C=CC(C)C + [H], 75.3
C-C: C=CCC=C[CH]C + [CH3], 74.5

C=CCC=CC=O:

C-H: C=CCC=[C]C=O + [H], 113.0
C-H: [CH]=CCC=CC=O + [H], 111.4
C-H: C=CC[C]=CC=O + [H], 108.8
C-H: C=[C]CC=CC=O + [H], 108.5
C-C: [CH]=CCC=C + [CH]=O, 98.1
C-H: C=CCC=C[C]=O + [H], 90.3
C-C: [CH2]C=C + [CH]=CC=O, 88.0
C-C: [CH]=C + [CH2]C=CC=O, 83.4
C-H: C=C[CH]C=CC=O + [H], 73.6

C=CCC=CCN:

C-H: [CH]=CCC=CCN + [H], 111.2
C-H: C=CCC=[C]CN + [H], 109.0
C-H: C=CC[C]=CCN + [H], 108.8
C-H: C=[C]CC=CCN + [H], 108.0
N-H: C=CCC=CC[NH] + [H], 100.5
C-C: [CH]=CCC=C + [CH2]N, 93.7
C-C: [CH2]C=C + [CH]=CCN, 86.3
C-C: [CH]=C + [CH2]C=CCN, 85.7
C-H: C=CCC=C[CH]N + [H], 77.7
C-H: C=C[CH]C=CCN + [H], 77.3
C-N: [CH2]C=CCC=C + [NH2], 70.9

C=CCC=CCNC(C)=O:

C-H: [CH]=CCC=CCNC(C)=O + [H], 111.2
C-H: C=CCC=[C]CNC(C)=O + [H], 109.4
C-H: C=CC[C]=CCNC(C)=O + [H], 108.6
C-H: C=[C]CC=CCNC(C)=O + [H], 108.3
N-H: C=CCC=CC[N]C(C)=O + [H], 108.1
C-H: [CH2]C(=O)NCC=CCC=C + [H], 98.5
C-N: C=CCC=CC[NH] + C[C]=O, 96.7
C-C: [CH]=CCC=C + [CH2]NC(C)=O, 94.5
C-C: C=CCC=CCN[C]=O + [CH3], 88.0
C-C: [CH2]C=C + [CH]=CCNC(C)=O, 86.3
C-C: [CH]=C + [CH2]C=CCNC(C)=O, 86.0
C-N: [CH2]C=CCC=C + CC([NH])=O, 80.7
C-H: C=CCC=C[CH]NC(C)=O + [H], 79.6
C-H: C=C[CH]C=CCNC(C)=O + [H], 76.0